Bonds broken and formed (calculated, isolated molecules, 298.15 K, bond dissociation enthalpies in kJ/mol, from a machine-learned potential, ±2 kJ/mol)

COCC(=O)CSC + ammonia (N) -> COCC(N)=O + dimethyl sulfide (CSC); broken C-C in COCC(=O)CSC 321, N-H in ammonia (N) 449; formed C-N in COCC(N)=O 422, C-H in dimethyl sulfide (CSC) 391; ΔH 770 - 813 = -43 kJ/mol

CN(C)C(C)(C)CC(N)=O + water (O) -> CN(C)C(C)(C)CC(=O)O + ammonia (N); broken C-N in CN(C)C(C)(C)CC(N)=O 422, O-H in water (O) 496; formed C-O in CN(C)C(C)(C)CC(=O)O 468, N-H in ammonia (N) 449; ΔH 918 - 917 = 1 kJ/mol